Reaction enthalpies from bond strengths (calculated, isolated molecules, 298.15 K, bond dissociation enthalpies in kJ/mol, ±2 kJ/mol)

Cc1nc(C2CC2)co1 + CCl → C + Cc1nc(C2CC2)c(Cl)o1; broken H-C in Cc1nc(C2CC2)co1 503.1, C-Cl in CCl 349.7; formed H-C in C 438.0, C-Cl in Cc1nc(C2CC2)c(Cl)o1 423.9; ΔH 852.8 - 861.9 = -9.1 kJ/mol